## Bond dissociation enthalpies of FCC(F)CS (calculated, gas phase, 298.15 K, from a machine-learned potential, ±0.4 kcal/mol)

| bond | radicals formed | bond dissociation enthalpy (kcal/mol) |
| --- | --- | --- |
| C-F | FC[CH]CS + [F] | 112.6 |
| C-F | [F] + [CH2]C(F)CS | 112.0 |
| C-H | F[CH]C(F)CS + [H] | 100.1 |
| C-H | FC[C](F)CS + [H] | 98.5 |
| C-H | FCC(F)[CH]S + [H] | 94.4 |
| C-C | [CH2]F + F[CH]CS | 91.2 |
| S-H | FCC(F)C[S] + [H] | 87.3 |
| C-C | F[CH]CF + [CH2]S | 85.2 |
| C-S | [CH2]C(F)CF + [SH] | 75.8 |